Tautomers, calculated (gas phase, 298.15 K, ±0.3 to 0.7 kcal/mol)

| tautomer A | tautomer B | ΔH (A to B) (kcal/mol) | ΔG (A to B) (kcal/mol) |
| --- | --- | --- | --- |
| CN(C)C1CC(C2CC2)=C(O)O1 | CN(C)C1CC(C2CC2)C(=O)O1 | -22.1 | -21.7 |
| N#CCN=C(O)OCN | N#CCNC(=O)OCN | -16.9 | -17.1 |
| C#CC1=NCC(=S)C=N1 | C#Cc1ncc(S)cn1 | -27.1 | -27.4 |
| OCC=NC=C(O)O | O=C(O)CN=CCO | -15.5 | -15.7 |
| S=c1nc[nH]o1 | Sc1ncno1 | -15.9 | -16.2 |
| S=c1[nH]cno1 | Sc1ncno1 | -0.4 | -0.7 |
| CC(O)=NCNC(O)=C(N)S | CC(=O)NCNC(=O)C(N)S | -33.3 | -34.2 |
| CC(O)=NCN=C(O)C(N)S | CC(=O)NCNC(=O)C(N)S | -27.3 | -28.2 |
| CC(=O)NCN=C(O)C(N)S | CC(=O)NCNC(=O)C(N)S | -13.6 | -14.1 |
| CC(O)=NCNC(=O)C(N)S | CC(=O)NCNC(=O)C(N)S | -13.7 | -14.7 |
| CCOC1CCCC1C(=O)N=c1ccnc[nH]1 | CCOC1CCCC1C(=O)Nc1ccncn1 | -11.6 | -11.7 |
| CCOC1CCCC1=C(O)Nc1ccncn1 | CCOC1CCCC1C(=O)Nc1ccncn1 | -18.0 | -18.2 |
| CCOC1CCCC1=C(O)N=c1ccnc[nH]1 | CCOC1CCCC1C(=O)Nc1ccncn1 | -27.9 | -28.1 |
| CCOC1CCCC1C(O)=Nc1ccncn1 | CCOC1CCCC1C(=O)Nc1ccncn1 | -10.0 | -10.6 |
| CS(=O)(=O)COC=C(O)O | CS(=O)(=O)COCC(=O)O | -21.9 | -21.7 |